Computed bond lengths and angles (gas phase, atoms numbered as in the SMILES, hydrogens last):

C=Cc1cnc(CCO)c(/N=C(\OC)[C@H]2CCNC2)c1

| bond | length (Å) |
| --- | --- |
| C1=C2 | 1.336 |
| C2-C3 | 1.466 |
| C3:C4 | 1.391 |
| C4:N5 | 1.336 |
| N5:C6 | 1.333 |
| C6-C7 | 1.505 |
| C7-C8 | 1.519 |
| C8-O9 | 1.412 |
| C6:C10 | 1.408 |
| C10-N11 | 1.410 |
| N11=C12 | 1.270 |
| C12-O13 | 1.354 |
| O13-C14 | 1.425 |
| C12-C15 | 1.504 |
| C15-C16 | 1.555 |
| C16-C17 | 1.551 |
| C17-N18 | 1.461 |
| N18-C19 | 1.456 |
| C10:C20 | 1.383 |
| C20:C3 | 1.397 |
| C19-C15 | 1.538 |
| C1-H21 | 1.081 |
| C1-H22 | 1.079 |
| C2-H23 | 1.084 |
| C4-H24 | 1.083 |
| C7-H25 | 1.094 |
| C7-H26 | 1.094 |
| C8-H27 | 1.089 |
| C8-H28 | 1.094 |
| O9-H29 | 0.965 |
| C14-H30 | 1.089 |
| C14-H31 | 1.088 |
| C14-H32 | 1.085 |
| C15-H33 | 1.089 |
| C16-H34 | 1.090 |
| C16-H35 | 1.089 |
| C17-H36 | 1.087 |
| C17-H37 | 1.091 |
| N18-H38 | 1.014 |
| C19-H39 | 1.086 |
| C19-H40 | 1.092 |
| C20-H41 | 1.082 |

| angle | value (degrees) |
| --- | --- |
| C1-C2-C3 | 126.3 |
| C2-C3-C4 | 119.2 |
| C2-C3-C20 | 123.9 |
| C4-C3-C20 | 116.9 |
| C3-C4-N5 | 124.0 |
| C4-N5-C6 | 119.0 |
| N5-C6-C7 | 118.1 |
| N5-C6-C10 | 121.3 |
| C7-C6-C10 | 120.6 |
| C6-C7-C8 | 113.7 |
| C7-C8-O9 | 112.7 |
| C6-C10-N11 | 120.7 |
| C6-C10-C20 | 119.1 |
| N11-C10-C20 | 120.1 |

CCN1C[C@H](C(C)=O)CC1=O

| bond | length (Å) |
| --- | --- |
| C1-C2 | 1.521 |
| C2-N3 | 1.447 |
| N3-C4 | 1.451 |
| C4-C5 | 1.529 |
| C5-C6 | 1.513 |
| C6-C7 | 1.507 |
| C6=O8 | 1.212 |
| C5-C9 | 1.535 |
| C9-C10 | 1.521 |
| C10=O11 | 1.216 |
| C10-N3 | 1.359 |
| C1-H12 | 1.089 |
| C1-H13 | 1.089 |
| C1-H14 | 1.089 |
| C2-H15 | 1.091 |
| C2-H16 | 1.088 |
| C4-H17 | 1.092 |
| C4-H18 | 1.090 |
| C5-H19 | 1.093 |
| C7-H20 | 1.085 |
| C7-H21 | 1.091 |
| C7-H22 | 1.090 |
| C9-H23 | 1.093 |
| C9-H24 | 1.086 |

| angle | value (degrees) |
| --- | --- |
| C1-C2-N3 | 112.5 |
| C2-N3-C4 | 122.7 |
| C2-N3-C10 | 121.7 |
| C4-N3-C10 | 113.7 |
| N3-C4-C5 | 102.8 |
| C4-C5-C6 | 114.0 |
| C4-C5-C9 | 103.7 |
| C6-C5-C9 | 114.1 |
| C5-C6-C7 | 116.2 |
| C5-C6-O8 | 121.8 |
| C7-C6-O8 | 122.0 |
| C5-C9-C10 | 103.8 |
| C9-C10-O11 | 126.4 |
| C9-C10-N3 | 107.7 |

Nc1ccc([C@H]2NC(=O)[C@@H]2CO)cc1

| bond | length (Å) |
| --- | --- |
| N1-C2 | 1.396 |
| C2:C3 | 1.395 |
| C3:C4 | 1.388 |
| C4:C5 | 1.393 |
| C5-C6 | 1.497 |
| C6-N7 | 1.472 |
| N7-C8 | 1.367 |
| C8=O9 | 1.206 |
| C8-C10 | 1.534 |
| C10-C11 | 1.513 |
| C11-O12 | 1.418 |
| C5:C13 | 1.394 |
| C13:C14 | 1.387 |
| C14:C2 | 1.397 |
| C10-C6 | 1.560 |
| N1-H15 | 1.006 |
| N1-H16 | 1.006 |
| C3-H17 | 1.082 |
| C4-H18 | 1.083 |
| C6-H19 | 1.091 |
| N7-H20 | 1.008 |
| C10-H21 | 1.089 |
| C11-H22 | 1.092 |
| C11-H23 | 1.089 |
| O12-H24 | 0.961 |
| C13-H25 | 1.082 |
| C14-H26 | 1.082 |

| angle | value (degrees) |
| --- | --- |
| N1-C2-C3 | 120.6 |
| N1-C2-C14 | 120.7 |
| C3-C2-C14 | 118.6 |
| C2-C3-C4 | 120.4 |
| C3-C4-C5 | 121.2 |
| C4-C5-C6 | 120.0 |
| C4-C5-C13 | 118.2 |
| C6-C5-C13 | 121.7 |
| C5-C6-N7 | 116.4 |
| C5-C6-C10 | 118.1 |
| N7-C6-C10 | 86.9 |
| C6-N7-C8 | 95.2 |
| N7-C8-O9 | 133.1 |
| N7-C8-C10 | 91.8 |

C=CC[C@H](CC=O)CCCl

| bond | length (Å) |
| --- | --- |
| C1=C2 | 1.332 |
| C2-C3 | 1.496 |
| C3-C4 | 1.535 |
| C4-C5 | 1.540 |
| C5-C6 | 1.501 |
| C6=O7 | 1.210 |
| C4-C8 | 1.528 |
| C8-C9 | 1.514 |
| C9-Cl10 | 1.793 |
| C1-H11 | 1.080 |
| C1-H12 | 1.083 |
| C2-H13 | 1.086 |
| C3-H14 | 1.094 |
| C3-H15 | 1.093 |
| C4-H16 | 1.093 |
| C5-H17 | 1.089 |
| C5-H18 | 1.091 |
| C6-H19 | 1.104 |
| C8-H20 | 1.094 |
| C8-H21 | 1.092 |
| C9-H22 | 1.085 |
| C9-H23 | 1.085 |

| angle | value (degrees) |
| --- | --- |
| C1-C2-C3 | 124.7 |
| C2-C3-C4 | 113.2 |
| C3-C4-C5 | 112.5 |
| C3-C4-C8 | 109.4 |
| C5-C4-C8 | 112.6 |
| C4-C5-C6 | 111.8 |
| C5-C6-O7 | 123.6 |
| C4-C8-C9 | 115.5 |
| C8-C9-Cl10 | 111.6 |

OC1CCN(O)CC1

| bond | length (Å) |
| --- | --- |
| O1-C2 | 1.420 |
| C2-C3 | 1.514 |
| C3-C4 | 1.520 |
| C4-N5 | 1.460 |
| N5-O6 | 1.441 |
| N5-C7 | 1.459 |
| C7-C8 | 1.521 |
| C8-C2 | 1.520 |
| O1-H9 | 0.959 |
| C2-H10 | 1.098 |
| C3-H11 | 1.089 |
| C3-H12 | 1.091 |
| C4-H13 | 1.099 |
| C4-H14 | 1.088 |
| O6-H15 | 0.960 |
| C7-H16 | 1.099 |
| C7-H17 | 1.088 |
| C8-H18 | 1.091 |
| C8-H19 | 1.092 |

| angle | value (degrees) |
| --- | --- |
| O1-C2-C3 | 107.4 |
| O1-C2-C8 | 112.3 |
| C3-C2-C8 | 109.7 |
| C2-C3-C4 | 110.5 |
| C3-C4-N5 | 109.5 |
| C4-N5-O6 | 105.8 |
| C4-N5-C7 | 110.3 |
| O6-N5-C7 | 105.7 |
| N5-C7-C8 | 109.1 |
| C7-C8-C2 | 110.4 |

COC(=O)[C@H]1[C@H]2[C@@H](c3ccc(OC)cc3)[C@@H]12

| bond | length (Å) |
| --- | --- |
| C1-O2 | 1.431 |
| O2-C3 | 1.337 |
| C3=O4 | 1.205 |
| C3-C5 | 1.506 |
| C5-C6 | 1.492 |
| C6-C7 | 1.493 |
| C7-C8 | 1.497 |
| C8:C9 | 1.386 |
| C9:C10 | 1.397 |
| C10:C11 | 1.389 |
| C11-O12 | 1.361 |
| O12-C13 | 1.414 |
| C11:C14 | 1.399 |
| C14:C15 | 1.381 |
| C7-C16 | 1.499 |
| C16-C5 | 1.485 |
| C16-C6 | 1.508 |
| C15:C8 | 1.399 |
| C1-H17 | 1.084 |
| C1-H18 | 1.088 |
| C1-H19 | 1.087 |
| C5-H20 | 1.086 |
| C6-H21 | 1.075 |
| C7-H22 | 1.088 |
| C9-H23 | 1.082 |
| C10-H24 | 1.079 |
| C13-H25 | 1.091 |
| C13-H26 | 1.091 |
| C13-H27 | 1.085 |
| C14-H28 | 1.081 |
| C15-H29 | 1.083 |
| C16-H30 | 1.075 |

| angle | value (degrees) |
| --- | --- |
| C1-O2-C3 | 114.3 |
| O2-C3-O4 | 124.0 |
| O2-C3-C5 | 112.0 |
| O4-C3-C5 | 123.9 |
| C3-C5-C6 | 122.8 |
| C3-C5-C16 | 124.4 |
| C6-C5-C16 | 60.9 |
| C5-C6-C7 | 100.4 |
| C5-C6-C16 | 59.3 |
| C7-C6-C16 | 59.9 |
| C6-C7-C8 | 123.2 |
| C6-C7-C16 | 60.6 |
| C8-C7-C16 | 124.0 |
| C7-C8-C9 | 121.4 |